## Computed electron affinities of radicals (gas phase, 298.15 K, ±0.5 kcal/mol)

{"radical": "NC[N]C(=O)NCC=O", "anion": "NC[N-]C(=O)NCC=O", "electron_affinity_kcal_per_mol": 65.0}
{"radical": "NCNC(=O)[N]CC=O", "anion": "NCNC(=O)[N-]CC=O", "electron_affinity_kcal_per_mol": 66.0}
{"radical": "NCNC(=O)N[CH]C=O", "anion": "NCNC(=O)N[CH-]C=O", "electron_affinity_kcal_per_mol": 45.9}
{"radical": "NC[N]C(=O)NCCc1ccccc1", "anion": "NC[N-]C(=O)NCCc1ccccc1", "electron_affinity_kcal_per_mol": 62.9}
{"radical": "NCNC(=O)[N]CCc1ccccc1", "anion": "NCNC(=O)[N-]CCc1ccccc1", "electron_affinity_kcal_per_mol": 62.5}
{"radical": "NC[N]C(=O)NCS", "anion": "NC[N-]C(=O)NCS", "electron_affinity_kcal_per_mol": 65.1}
{"radical": "NCNC(=O)[N]CS", "anion": "NCNC(=O)[N-]CS", "electron_affinity_kcal_per_mol": 66.2}
{"radical": "NCNC(=O)NC[S]", "anion": "NCNC(=O)NC[S-]", "electron_affinity_kcal_per_mol": 61.0}